## Computed bonds broken and formed (isolated molecules, 298.15 K, bond dissociation enthalpies in kcal/mol, machine-learned potential, ±0.5 kcal/mol)

COP(=O)(O)OCCl + chloromethane (CCl) -> COP(=O)(O)OC + dichloromethane (ClCCl)
Broken: O-C in COP(=O)(O)OCCl 89.9, C-Cl in chloromethane (CCl) 83.6
Formed: O-C in COP(=O)(O)OC 90.5, C-Cl in dichloromethane (ClCCl) 78.8
ΔH = 173.5 - 169.3 = 4.2 kcal/mol